# Calculated bond dissociation enthalpies of CC(=O)CC(=O)OCN(C)C (gas phase, 298.15 K, from a machine-learned potential, ±0.5 kcal/mol)

{"bond": "C-O", "radicals_formed": "CC(=O)C[C]=O + CN(C)C[O]", "bond_dissociation_enthalpy_kcal_per_mol": 100.5}
{"bond": "C-H", "radicals_formed": "CC(=O)CC(=O)O[CH]N(C)C + [H]", "bond_dissociation_enthalpy_kcal_per_mol": 97.2}
{"bond": "C-H", "radicals_formed": "[CH2]C(=O)CC(=O)OCN(C)C + [H]", "bond_dissociation_enthalpy_kcal_per_mol": 96.5}
{"bond": "C-H", "radicals_formed": "[CH2]N(C)COC(=O)CC(C)=O + [H]", "bond_dissociation_enthalpy_kcal_per_mol": 94.0}
{"bond": "C-H", "radicals_formed": "CC(=O)[CH]C(=O)OCN(C)C + [H]", "bond_dissociation_enthalpy_kcal_per_mol": 93.1}
{"bond": "C-O", "radicals_formed": "CC(=O)CC([O])=O + [CH2]N(C)C", "bond_dissociation_enthalpy_kcal_per_mol": 87.4}
{"bond": "C-C", "radicals_formed": "[CH3] + CN(C)COC(=O)C[C]=O", "bond_dissociation_enthalpy_kcal_per_mol": 85.3}
{"bond": "C-N", "radicals_formed": "[CH2]OC(=O)CC(C)=O + C[N]C", "bond_dissociation_enthalpy_kcal_per_mol": 85.0}
{"bond": "C-C", "radicals_formed": "[CH2]C(C)=O + CN(C)CO[C]=O", "bond_dissociation_enthalpy_kcal_per_mol": 84.9}
{"bond": "C-N", "radicals_formed": "C[N]COC(=O)CC(C)=O + [CH3]", "bond_dissociation_enthalpy_kcal_per_mol": 82.7}
{"bond": "C-C", "radicals_formed": "C[C]=O + [CH2]C(=O)OCN(C)C", "bond_dissociation_enthalpy_kcal_per_mol": 79.0}